## Bonds broken and formed, calculated (gas phase, 298.15 K, bond dissociation enthalpies in kJ/mol, ±2 kJ/mol)

CC(C)CC1CC1 + CCl (chloromethane) -> C (methane) + CC(C)C(Cl)C1CC1
Broken: H-C in CC(C)CC1CC1 406.5, C-Cl in CCl (chloromethane) 349.7
Formed: H-C in C (methane) 438.0, C-Cl in CC(C)C(Cl)C1CC1 350.8
ΔH = 756.2 - 788.8 = -32.6 kJ/mol

CC(C)CN(C)C + N (ammonia) -> CN (methylamine) + CNCC(C)C
Broken: C-N in CC(C)CN(C)C 324.8, N-H in N (ammonia) 448.6
Formed: C-N in CN (methylamine) 352.4, N-H in CNCC(C)C 390.6
ΔH = 773.4 - 743.0 = 30.4 kJ/mol